# Tautomers (calculated, isolated molecules, 298.15 K, ±1.9 kJ/mol)

| tautomer A | tautomer B | ΔH (A to B) (kJ/mol) | ΔG (A to B) (kJ/mol) |
| --- | --- | --- | --- |
| CC(=O)c1ncccc1O | CC(O)=C1N=CC=CC1=O | 77.1 | 76.1 |
| CC(=O)c1ncccc1O | CC(=O)C1N=CC=CC1=O | 131.0 | 125.2 |
| CC(=O)c1ncccc1O | C=C(O)C1N=CC=CC1=O | 169.7 | 168.9 |
| CC(=O)c1ncccc1O | C=C(O)C1=NC=CCC1=O | 154.1 | 152.2 |
| CC(=O)c1ncccc1S(C)(=O)=O | C=C(O)c1ncccc1S(C)(=O)=O | 48.6 | 53.4 |
| CC(C)(C)c1cccnc1Cc1ccccc1 | CC(C)(C)C1=CC=CNC1=Cc1ccccc1 | 71.0 | 69.1 |